Geometry and vibrations (computed, gas phase, Å, at the energy minimum):

**N#CCC[C@]1(N(CN)C(=O)[C@H]2SCSC[C@H]2CN)CCCCN1, C15H27N5OS2**

50
C15H27N5OS2
N 2.50 -3.19 0.92
C 2.75 -2.09 0.67
C 3.05 -0.70 0.33
C 2.51 -0.26 -1.04
C 1.01 -0.56 -1.32
N 0.26 -0.54 -0.04
C -0.82 -1.49 0.16
N -2.00 -1.07 -0.60
C 0.30 0.62 0.69
O 0.93 1.60 0.31
C -0.36 0.64 2.06
S 0.65 1.78 3.06
C -0.14 1.41 4.64
S -1.88 1.88 4.71
C -2.50 0.81 3.40
C -1.85 1.01 2.03
C -2.12 2.39 1.45
N -3.55 2.51 1.18
C 0.89 -1.93 -2.01
C 1.47 -1.93 -3.43
C 0.83 -0.82 -4.26
C 0.99 0.50 -3.54
N 0.38 0.42 -2.21
H 4.13 -0.58 0.34
H 2.66 -0.07 1.12
H 3.11 -0.74 -1.81
H 2.68 0.81 -1.11
H -0.45 -2.48 -0.11
H -1.07 -1.52 1.21
H -1.70 -0.72 -1.51
H -2.63 -1.84 -0.74
H -0.26 -0.35 2.53
H 0.38 1.99 5.39
H -0.03 0.35 4.87
H -3.56 1.04 3.32
H -2.39 -0.23 3.71
H -2.33 0.29 1.35
H -1.84 3.15 2.17
H -1.50 2.54 0.56
H -3.79 3.47 0.97
H -3.80 1.96 0.36
H 1.38 -2.70 -1.41
H -0.16 -2.19 -2.10
H 1.28 -2.91 -3.88
H 2.55 -1.80 -3.41
H -0.23 -1.03 -4.40
H 1.29 -0.77 -5.25
H 0.47 1.30 -4.08
H 2.05 0.77 -3.50
H 0.45 1.32 -1.75

Frequencies (harmonic, cm-1): 26, 30, 45, 62, 65, 81, 106, 122, 131, 149, 154, 163, 172, 178, 189, 212, 244, 252, 258, 281, 285, 303, 316, 326, 338, 349, 375, 381, 391, 412, 428, 463, 480, 495, 526, 564, 594, 597, 624, 650, 689, 691, 704, 753, 774, 787, 814, 818, 832, 838, 853, 858, 869, 891, 910, 919, 929, 938, 962, 976, 987, 1004, 1034, 1039, 1061, 1075, 1083, 1084, 1090, 1101, 1105, 1140, 1151, 1156, 1164, 1167, 1194, 1213, 1218, 1223, 1240, 1246, 1255, 1270, 1283, 1294, 1302, 1306, 1319, 1325, 1339, 1363, 1372, 1374, 1382, 1386, 1392, 1395, 1412, 1432, 1436, 1439, 1449, 1459, 1483, 1485, 1491, 1500, 1509, 1510, 1514, 1520, 1561, 1645, 1658, 1694, 2291, 2965, 3020, 3026, 3034, 3037, 3037, 3043, 3044, 3061, 3067, 3080, 3082, 3086, 3089, 3095, 3104, 3113, 3117, 3119, 3121, 3125, 3136, 3474, 3502, 3508, 3575, 3592
Zero-point energy: 270.9 kcal/mol
Entropy at 298.15 K (vibrations below 60 cm^-1 counted as 60): 672.3 J/(mol K)
Rotational constants (GHz): 0.401, 0.147, 0.129

**N#CCCOC[P@](CCO)[C@H]1CCNC[C@@H]1F, C11H20FN2O2P**

37
C11H20FN2O2P
N -3.40 -4.62 -2.10
C -2.81 -3.74 -1.62
C -2.06 -2.62 -1.08
C -1.46 -1.78 -2.21
O -0.71 -0.70 -1.69
C -1.51 0.42 -1.36
P -0.64 1.70 -0.36
C 0.64 2.30 -1.55
C 1.54 1.33 -2.30
O 2.44 0.74 -1.37
C 0.30 0.67 0.86
C 1.38 1.52 1.55
C 2.10 0.71 2.62
N 1.21 0.12 3.61
C 0.15 -0.66 2.99
C -0.61 0.13 1.94
F -1.58 -0.72 1.38
H -2.72 -2.02 -0.45
H -1.26 -2.99 -0.44
H -2.25 -1.42 -2.87
H -0.78 -2.39 -2.79
H -1.88 0.91 -2.27
H -2.38 0.11 -0.77
H 1.25 3.03 -1.02
H 0.07 2.87 -2.29
H 0.94 0.57 -2.79
H 2.10 1.89 -3.05
H 2.95 0.08 -1.83
H 0.78 -0.17 0.34
H 2.11 1.86 0.81
H 0.92 2.40 2.00
H 2.65 -0.11 2.14
H 2.83 1.32 3.14
H 0.80 0.85 4.18
H -0.54 -1.02 3.75
H 0.60 -1.53 2.50
H -1.17 0.95 2.41

Frequencies (harmonic, cm-1): 26, 42, 52, 54, 64, 81, 102, 130, 144, 162, 175, 194, 214, 228, 241, 280, 293, 306, 338, 349, 374, 388, 418, 437, 451, 479, 492, 547, 583, 647, 735, 759, 780, 788, 808, 834, 879, 903, 954, 956, 966, 978, 988, 1014, 1034, 1046, 1057, 1077, 1096, 1099, 1114, 1134, 1147, 1166, 1179, 1186, 1241, 1248, 1252, 1272, 1274, 1310, 1311, 1312, 1323, 1325, 1337, 1344, 1365, 1372, 1380, 1398, 1404, 1419, 1444, 1460, 1472, 1482, 1483, 1490, 1497, 1501, 1510, 1524, 2297, 2985, 3004, 3011, 3023, 3030, 3034, 3036, 3040, 3068, 3076, 3077, 3085, 3093, 3094, 3103, 3103, 3111, 3137, 3513, 3855
Zero-point energy: 196.6 kcal/mol
Entropy at 298.15 K (vibrations below 60 cm^-1 counted as 60): 593.6 J/(mol K)
Rotational constants (GHz): 0.513, 0.284, 0.216

**N#CCCOC[P@](CCO)[C@@H]1CCNC[C@@H]1F, C11H20FN2O2P**

37
C11H20FN2O2P
N 2.08 2.32 -3.49
C 1.21 1.57 -3.60
C 0.08 0.65 -3.72
C -0.96 0.93 -2.65
O -0.35 0.72 -1.40
C -1.16 1.16 -0.32
P -0.31 1.08 1.31
C 1.39 1.56 0.80
C 1.46 2.93 0.16
O 0.87 3.88 1.04
C -0.05 -0.74 1.59
C 0.35 -1.63 0.41
C 0.54 -3.08 0.87
N -0.64 -3.63 1.54
C -1.06 -2.80 2.65
C -1.26 -1.34 2.29
F -2.36 -1.27 1.42
H 0.45 -0.37 -3.61
H -0.36 0.75 -4.71
H -1.82 0.26 -2.78
H -1.32 1.97 -2.73
H -1.45 2.21 -0.48
H -2.08 0.57 -0.26
H 1.80 0.84 0.10
H 2.01 1.55 1.70
H 2.51 3.19 -0.03
H 0.95 2.92 -0.80
H 0.94 4.75 0.65
H 0.75 -0.76 2.33
H 1.27 -1.26 -0.05
H -0.42 -1.59 -0.36
H 1.37 -3.13 1.58
H 0.79 -3.72 0.03
H -1.40 -3.69 0.87
H -1.99 -3.20 3.06
H -0.30 -2.85 3.43
H -1.53 -0.75 3.17

Frequencies (harmonic, cm-1): 19, 29, 36, 47, 64, 80, 99, 117, 140, 167, 176, 184, 206, 217, 226, 260, 276, 294, 310, 360, 364, 379, 402, 437, 484, 510, 575, 587, 673, 685, 737, 760, 810, 818, 845, 852, 864, 869, 879, 923, 950, 965, 995, 1020, 1029, 1034, 1049, 1054, 1094, 1103, 1107, 1118, 1153, 1171, 1181, 1222, 1223, 1236, 1246, 1256, 1267, 1281, 1299, 1309, 1322, 1335, 1347, 1359, 1364, 1365, 1372, 1391, 1410, 1422, 1446, 1456, 1469, 1473, 1477, 1489, 1495, 1503, 1528, 1534, 2301, 2988, 2991, 2996, 3020, 3024, 3031, 3036, 3044, 3050, 3052, 3068, 3070, 3074, 3086, 3100, 3101, 3107, 3124, 3516, 3854
Zero-point energy: 196.3 kcal/mol
Entropy at 298.15 K (vibrations below 60 cm^-1 counted as 60): 595.5 J/(mol K)
Rotational constants (GHz): 0.583, 0.264, 0.219

**N#CCN(B(O)O)[C@H]1NC[C@H]2OCC[C@@]2(/C=N/O)N1, C9H16BN5O4**

35
C9H16BN5O4
N 3.10 -0.90 2.43
C 2.10 -0.54 2.88
C 0.78 -0.05 3.34
N 0.12 0.68 2.28
B 0.02 2.12 2.33
O -0.31 2.85 1.23
O 0.26 2.73 3.53
C -0.23 -0.08 1.11
N -1.67 -0.10 0.85
C -2.09 0.40 -0.45
C -1.35 -0.40 -1.51
O -1.61 0.17 -2.79
C -0.41 0.06 -3.54
C 0.68 0.41 -2.54
C 0.18 -0.32 -1.28
C 0.84 -1.67 -1.17
N 0.24 -2.75 -1.48
O 1.09 -3.85 -1.35
N 0.44 0.48 -0.07
H 0.92 0.60 4.20
H 0.19 -0.92 3.66
H -0.21 2.31 0.44
H 0.23 3.68 3.45
H 0.10 -1.11 1.29
H -2.14 0.38 1.60
H -3.16 0.23 -0.55
H -1.90 1.46 -0.61
H -1.68 -1.44 -1.49
H -0.28 -0.95 -3.93
H -0.48 0.76 -4.37
H 1.67 0.09 -2.84
H 0.69 1.48 -2.34
H 1.89 -1.70 -0.85
H 0.52 -4.58 -1.58
H 1.44 0.49 0.12

Frequencies (harmonic, cm-1): 13, 23, 39, 54, 73, 94, 107, 144, 166, 184, 192, 216, 271, 287, 292, 301, 355, 366, 381, 413, 418, 441, 456, 482, 486, 499, 513, 588, 602, 630, 670, 681, 702, 710, 767, 790, 814, 891, 906, 918, 954, 967, 975, 981, 1000, 1010, 1017, 1027, 1052, 1086, 1101, 1120, 1132, 1170, 1174, 1188, 1189, 1222, 1223, 1240, 1260, 1272, 1296, 1309, 1323, 1330, 1365, 1373, 1385, 1396, 1400, 1413, 1441, 1455, 1461, 1478, 1487, 1488, 1524, 1528, 1538, 1694, 2286, 2970, 3011, 3015, 3057, 3061, 3081, 3086, 3106, 3118, 3130, 3140, 3479, 3577, 3642, 3839, 3883
Zero-point energy: 177.9 kcal/mol
Entropy at 298.15 K (vibrations below 60 cm^-1 counted as 60): 575.0 J/(mol K)
Rotational constants (GHz): 0.540, 0.294, 0.225